Enthalpies of isomers (computed, gas phase, 298.15 K):

C7H8N2O3S (±1 kJ/mol):

| isomer | relative enthalpy (kJ/mol) |
| --- | --- |
| CS(=O)(=O)c1ccc(/C=N\O)cn1 | 8 |
| CS(=O)(=O)c1ccc(/C=N/O)cn1 | 0 |

C8H8NO6P (±1.1 kJ/mol):

| isomer | relative enthalpy (kJ/mol) |
| --- | --- |
| O=[N+]([O-])c1ccc(/C=C/OP(=O)(O)O)cc1 | 2 |
| O=[N+]([O-])c1ccc(/C=C\OP(=O)(O)O)cc1 | 0 |

C9H17N (±1.9 kJ/mol):

| isomer | relative enthalpy (kJ/mol) |
| --- | --- |
| CN(C)C/C=C/CC1CC1 | 200 |
| CC(C)(C)CC(=N)C1CC1 | 93 |
| C[C@@H]1CC[C@H]2CN[C@H]2CC1 | 86 |
| C[C@@H](CC#N)CC(C)(C)C | 0 |

C9H15BN4O4 (±3 kJ/mol):

| isomer | relative enthalpy (kJ/mol) |
| --- | --- |
| CC(C)(C)[C@@]1(C(=O)Nc2nnco2)N[C@H]1B(O)O | 191 |
| NC(=O)c1ccc(N(N)CCO)nc1CB(O)O | 75 |
| CC(=O)N[C@@H]1CC[C@H](B(O)O)N(C#N)[C@H]1C(N)=O | 0 |

C6H4N2O (±1.7 kJ/mol):

| isomer | relative enthalpy (kJ/mol) |
| --- | --- |
| C#Cc1cc(C=O)[nH]n1 | 234 |
| C#Cc1cc(C=O)n[nH]1 | 232 |
| C#Cc1nc(C=O)c[nH]1 | 184 |
| C#Cc1c[nH]c(C=O)n1 | 177 |
| C#Cc1cnc(O)cn1 | 176 |
| N#Cc1cncc(O)c1 | 44 |
| N#Cc1ccc(O)cn1 | 44 |
| N#Cc1ccncc1O | 41 |
| N#Cc1cc(O)ccn1 | 37 |
| N#Cc1cnccc1O | 26 |
| N#Cc1cccc(O)n1 | 7 |
| N#Cc1ccc(O)nc1 | 0 |

C16H28N5OP (±1.4 kJ/mol):

| isomer | relative enthalpy (kJ/mol) |
| --- | --- |
| CN(c1ccccc1)[C@@H]1N[C@@](C)(NN)C[C@@H](P(C)C)[C@H]1C(N)=O | 9 |
| CN(c1ccccc1)[C@@H]1N[C@@](C)(NN)C[C@H](P(C)C)[C@@H]1C(N)=O | 9 |
| CN(c1ccccc1)[C@@H]1N[C@@](C)(NN)C[C@H](P(C)C)[C@H]1C(N)=O | 0 |

C4H5N3O2 (±0.8 kJ/mol):

| isomer | relative enthalpy (kJ/mol) |
| --- | --- |
| CC(=O)O/C=C/N=[N+]=[N-] | 5 |
| CC(=O)O/C=C\N=[N+]=[N-] | 0 |

C10H11NOS (±1 kJ/mol):

| isomer | relative enthalpy (kJ/mol) |
| --- | --- |
| Cc1ccc([C@@H]2C(=O)N[C@H]2S)cc1 | 2 |
| Cc1ccc([C@@H]2C(=O)N[C@@H]2S)cc1 | 0 |